**Heats of reaction, computed (isolated molecules, 298.15 K, from a machine-learned potential, ±0.6 kcal/mol)**

{"reaction": "CC#CCCO + CN(C)C = CN(C)CC#CCCO + C", "type": "reverse of the exchange of groups with methane", "reaction_enthalpy_kcal_per_mol": -2.7, "delta_g_kcal_per_mol": -0.7, "log10_k": 0.5}
{"reaction": "CN(C)CC#CC(Cl)CO + Cl = CN(C)CC#CCCO + ClCl", "type": "reverse of the chlorination of a saturated carbon", "reaction_enthalpy_kcal_per_mol": 27.1, "delta_g_kcal_per_mol": 26.5, "log10_k": -19.5}
{"reaction": "ONC1CCCC1Cl + Cl = ONC1CCCC1 + ClCl", "type": "reverse of the chlorination of a saturated carbon", "reaction_enthalpy_kcal_per_mol": 31.9, "delta_g_kcal_per_mol": 31.2, "log10_k": -22.9}
{"reaction": "ONC1CCC(Cl)C1 + Cl = ONC1CCCC1 + ClCl", "type": "reverse of the chlorination of a saturated carbon", "reaction_enthalpy_kcal_per_mol": 31.7, "delta_g_kcal_per_mol": 30.9, "log10_k": -22.6}